Proton affinities (calculated, gas phase, 298.15 K, machine-learned potential, ±0.5 kcal/mol):

CC(=O)ONC(N)=S

ion formed,atom,proton affinity (kcal/mol)
CC(=O)ONC(N)=[SH+],S,213.9
CC(=[OH+])ONC(N)=S,O,195.1

NC(=O)C(O)C(=O)OCO

ion formed,atom,proton affinity (kcal/mol)
NC(=[OH+])C(O)C(=O)OCO,O,209.9